Bond lengths and angles of C=C/C=C(\C(=O)C(C)=O)c1cccs1, computed (isolated molecules, atoms numbered as in the SMILES, hydrogens last)

bond     length (Å)
C1=C2    1.341
C2-C3    1.447
C3=C4    1.352
C4-C5    1.491
C5=O6    1.213
C5-C7    1.540
C7-C8    1.498
C7=O9    1.208
C4-C10   1.460
C10:C11  1.373
C11:C12  1.419
C12:C13  1.366
C13:S14  1.710
S14:C10  1.721

angle        value (degrees)
C1-C2-C3     121.5
C2-C3-C4     126.7
C3-C4-C5     121.5
C3-C4-C10    122.9
C5-C4-C10    115.7
C4-C5-O6     124.4
C4-C5-C7     116.9
O6-C5-C7     118.6
C5-C7-C8     116.5
C5-C7-O9     118.7
C8-C7-O9     124.6
C4-C10-C11   127.1
C4-C10-S14   122.2
C11-C10-S14  110.7